**Isomers, computed (gas phase, 298.15 K)**

**C7H9N (±0.8 kJ/mol)**

isomer: relative enthalpy (kJ/mol)
C#C/C(=C\N)C1CC1: 0.0
C#C/C(=C/N)C1CC1: 3.8

**C8H15NOS (±0.9 kJ/mol)**

CS[C@@H]1CC[C@H](N)[C@@H](C=O)C1: 2.3
CS[C@@H]1CC[C@@H](N)[C@@H](C=O)C1: 4.0
CS[C@@H]1CC[C@@H](N)[C@H](C=O)C1: 0.0
CS[C@@H]1CC[C@H](N)[C@H](C=O)C1: 4.5

**C4H8N2O (±1.4 kJ/mol)**

N=C(N)C[C@@H]1CO1: 156.9
CC(=N)CC(N)=O: 5.5
CC(=N)NC(C)=O: 0.0
CC(=O)NCC=N: 41.2

**C8H16N2Si (±0.9 kJ/mol)**

C/N=C(\CCC#N)[Si](C)(C)C: 6.2
C/N=C(/CCC#N)[Si](C)(C)C: 0.0

**C10H9NO3 (±3 kJ/mol)**

COc1cc2ccc(C(N)=O)cc2o1: 73.3
COc1ccc2c(C(=O)O)c[nH]c2c1: 27.4
O=C(O)c1ccc2c(CO)c[nH]c2c1: 3.1
CC(=O)Oc1ccc2c(O)c[nH]c2c1: 62.1
CC(=O)Oc1c[nH]c2cc(O)ccc12: 48.7
COc1c[nH]c2cc(C(=O)O)ccc12: 49.4
COC(=O)c1ccc2c(O)c[nH]c2c1: 53.7
O=C(O)c1c[nH]c2cc(CO)ccc12: 0.0
COC(=O)c1ccc2cc(N)oc2c1: 51.0
CC(=O)Nc1ccc(-c2ccco2)o1: 143.0
CC(=O)Nc1ccc2cc(O)oc2c1: 48.0
COC(=O)c1c[nH]c2cc(O)ccc12: 26.2

**C11H11NO2 (±3 kJ/mol)**

CC#CCC(=O)[C@@H](O)c1ccncc1: 232.7
COc1ccc(-c2ccc(N)o2)cc1: 130.1
C=CCC(=O)O/N=C/c1ccccc1: 242.1
C=C[C@@H](C=O)NC(=O)c1ccccc1: 95.4
CN(C)c1ccc2cc(C=O)oc2c1: 139.0
O=[N+]([O-])[C@@H]1C=C(Cc2ccccc2)C1: 428.7
Cc1ccc([C@@H](C#N)CC(=O)O)cc1: 0.0
Nc1ccc(C(=O)C(=O)C2CC2)cc1: 131.5

**C12H15NO2 (±1 kJ/mol)**

O=C(O)[C@@H]1CCC[C@@H](c2ccccc2)N1: 0.5
O=C(O)[C@@H]1CCC[C@H](c2ccccc2)N1: 0.0

**C5H6N2O3 (±0.8 kJ/mol)**

O=[N+]([O-])/N=C/C=C/[C@@H]1CO1: 0.0
O=[N+]([O-])/N=C\C=C/[C@@H]1CO1: 14.1
O=[N+]([O-])/N=C\C=C\[C@@H]1CO1: 4.9
O=[N+]([O-])/N=C/C=C\[C@@H]1CO1: 8.0